Calculated enthalpies of homolysis (gas phase, 298.15 K, from a machine-learned potential, ±1.9 kJ/mol)

**OC1CCC(O)C(O)C1**

bond,radicals formed,enthalpy of homolysis (kJ/mol)
C-H,O[C]1CC(O)CCC1O + [H],400
C-H,O[C]1CCC(O)CC1O + [H],400
C-H,O[C]1CCC(O)C(O)C1 + [H],401
C-O,[OH] + OC1C[CH]CCC1O,407
C-O,OC1[CH]CC(O)CC1 + [OH],416
C-O,OC1[CH]CCC(O)C1 + [OH],418
C-H,OC1C[CH]C(O)C(O)C1 + [H],419
C-H,OC1[CH]CC(O)C(O)C1 + [H],420
C-H,OC1[CH]C(O)C(O)CC1 + [H],430
O-H,[O]C1CCC(O)CC1O + [H],447
O-H,[O]C1CC(O)CCC1O + [H],449
O-H,[O]C1CCC(O)C(O)C1 + [H],451

**N#CCC(O)CCF**

bond,radicals formed,enthalpy of homolysis (kJ/mol)
C-C,[CH2]C#N + O[CH]CCF,335
C-C,N#CC[CH]O + [CH2]CF,376
C-C,[CH2]C(O)CC#N + [CH2]F,392
C-H,N#CC[C](O)CCF + [H],394
C-H,N#C[CH]C(O)CCF + [H],396
C-O,N#CC[CH]CCF + [OH],409
C-H,N#CCC(O)C[CH]F + [H],420
C-H,N#CCC(O)[CH]CF + [H],425
O-H,N#CCC([O])CCF + [H],452
C-F,[CH2]CC(O)CC#N + [F],474
C-C,[C]#N + [CH2]C(O)CCF,511

**C=C=CN(C)C**

bond,radicals formed,enthalpy of homolysis (kJ/mol)
C-N,C=C=C[N]C + [CH3],289
C-N,[CH]=C=C + C[N]C,298
C-H,[CH]=C=CN(C)C + [H],354
C-H,C=C=[C]N(C)C + [H],376
C-H,[CH2]N(C)C=C=C + [H],383